Computed bonds broken and formed (gas phase, 298.15 K, bond dissociation enthalpies in kcal/mol, ±0.5 kcal/mol)

CCO[SiH2]C(C)(C)C + Cl (hydrogen chloride) -> CCl (chloromethane) + CO[SiH2]C(C)(C)C
Broken: C-C in CCO[SiH2]C(C)(C)C 87.9, Cl-H in Cl (hydrogen chloride) 103.0
Formed: C-Cl in CCl (chloromethane) 83.6, C-H in CO[SiH2]C(C)(C)C 96.6
ΔH = 190.9 - 180.2 = 10.7 kcal/mol